Tautomers (calculated, isolated molecules, 298.15 K, ±0.4 kcal/mol)

tautomer A	tautomer B	ΔH (A to B) (kcal/mol)	ΔG (A to B) (kcal/mol)
C#CC1CC(S)OC1=O	C#CC1=C(O)OC(S)C1	15.6	15.4